**Calculated bond lengths and angles of COc1ccc(-c2ncccc2[SiH3])cc1 (gas phase, atoms numbered as in the SMILES, hydrogens last)**

bond: length (Å)
C1-O2: 1.415
O2-C3: 1.358
C3:C4: 1.394
C4:C5: 1.391
C5:C6: 1.392
C6-C7: 1.480
C7:N8: 1.341
N8:C9: 1.333
C9:C10: 1.388
C10:C11: 1.387
C11:C12: 1.398
C12-Si13: 1.872
C6:C14: 1.398
C14:C15: 1.384
C15:C3: 1.395
C12:C7: 1.411

angle: value (degrees)
C1-O2-C3: 117.0
O2-C3-C4: 124.4
O2-C3-C15: 115.9
C4-C3-C15: 119.8
C3-C4-C5: 119.6
C4-C5-C6: 121.3
C5-C6-C7: 120.1
C5-C6-C14: 118.3
C7-C6-C14: 121.6
C6-C7-N8: 115.2
C6-C7-C12: 121.7
N8-C7-C12: 123.0
C7-N8-C9: 118.3
N8-C9-C10: 123.6